**Geometry, calculated (gas phase, Å, at the energy minimum)**

33
C10H17F3N2O
H 0.32 2.05 -1.71
H 2.03 -2.51 -0.81
C 0.66 -0.48 0.02
N 0.94 1.73 -0.98
C -0.43 0.46 0.49
H 1.51 -2.85 0.85
H -1.90 3.54 2.06
C 0.55 -4.07 -0.65
C 1.17 -2.77 -0.18
H -0.23 0.38 2.63
C 1.27 0.30 -1.20
F 1.15 0.66 -3.51
H -2.38 1.51 3.08
C 0.25 1.80 0.31
F 1.20 -1.39 -2.85
C 0.74 -0.17 -2.54
H 1.27 -4.88 -0.59
H 0.23 -3.97 -1.69
F -0.59 -0.20 -2.59
H -1.55 -0.62 1.99
H -0.26 3.89 0.41
N -1.28 2.77 1.85
C -1.02 0.33 1.87
H -1.24 0.40 -0.25
H -2.82 1.37 1.37
C -0.74 2.92 0.50
H 1.44 -0.54 0.80
H -0.32 -4.32 -0.04
H 2.35 0.17 -1.25
H -1.51 2.84 -0.28
C -1.98 1.50 2.06
O 0.17 -1.76 -0.26
H 1.01 1.91 1.10
SMILES: CCO[C@@H]1[C@H]2CCNC[C@@H]2N[C@@H]1C(F)(F)F

33
C10H17F3N2O
H -1.74 -1.60 3.46
H -0.60 1.81 0.33
F 2.59 0.97 -1.98
C 0.18 0.65 1.95
C -2.22 -0.98 1.58
F 3.53 1.71 -0.19
O -0.12 0.32 -1.64
H 0.51 0.68 -4.18
H 0.06 -0.95 -4.71
H -2.49 0.19 -0.22
C 1.68 0.30 0.11
H 1.23 -1.00 -2.50
C 0.17 -0.71 -2.58
C -0.13 -0.18 -3.96
C -2.07 0.31 0.78
F 1.63 2.51 -0.80
H -1.80 -1.82 1.01
H 2.24 0.35 2.10
H -3.27 -1.19 1.75
C -0.11 -0.68 2.67
C 0.22 -0.02 -0.33
N -1.54 -0.82 2.86
H -0.06 1.46 2.64
H 0.06 -1.10 -0.18
H 0.39 -0.68 3.64
N 1.56 0.76 1.48
H -1.17 0.13 -4.03
H -2.65 1.09 1.28
C -0.63 0.77 0.66
C 2.34 1.39 -0.72
H -0.44 -1.59 -2.35
H 2.33 -0.57 0.01
H 0.32 -1.50 2.08
SMILES: CCO[C@@H]1[C@H]2CCNC[C@H]2N[C@@H]1C(F)(F)F

24
C7H13NO3
H 1.39 -1.84 -2.99
C 0.70 -0.20 -0.44
H 0.29 -3.20 -2.68
C 0.35 -2.15 -2.98
O -0.21 1.17 1.40
H 1.25 0.19 -1.29
H -0.07 -2.03 -3.98
O -0.43 -1.34 -2.13
C -1.68 -0.14 0.04
C 0.93 2.46 2.98
H -0.76 -1.82 1.07
H 1.73 3.20 3.07
C 0.79 2.06 1.55
O 1.46 2.46 0.63
H -2.23 0.01 -0.89
H -0.00 2.88 3.35
H 1.39 -0.37 0.39
C -0.43 0.74 0.03
C -1.10 -1.56 0.07
H -2.33 0.09 0.88
N 0.10 -1.49 -0.79
H -0.53 1.62 -0.58
H -1.77 -2.33 -0.30
H 1.16 1.59 3.59
SMILES: CON1CC[C@@H](OC(C)=O)C1

31
C11H13N3O3Si
C -1.41 0.24 -0.19
H 2.92 -0.27 -1.76
H 2.15 2.83 1.06
C -0.86 2.53 0.03
H -2.52 3.88 0.13
H 2.19 3.05 -0.69
C 1.86 -0.04 -1.73
H 2.89 -0.52 1.40
C -2.21 2.85 0.04
N -0.26 -5.36 0.46
C -3.17 1.85 -0.08
C -2.77 0.52 -0.19
C -0.70 -3.30 0.22
O -0.99 -1.09 -0.38
H 3.45 2.12 0.11
H -4.22 2.09 -0.07
N -0.88 -4.43 1.00
H 1.43 -0.01 2.25
H -0.13 3.32 0.12
C 2.38 2.34 0.12
C 1.81 -0.40 1.31
C -1.28 -1.98 0.58
H -3.49 -0.28 -0.28
H 1.30 -0.96 -1.88
C -0.42 1.20 -0.08
N 0.03 -3.55 -0.82
O 0.34 -4.85 -0.72
H 1.64 0.63 -2.57
O -1.90 -1.78 1.58
H 1.39 -1.39 1.15
Si 1.42 0.76 -0.11
SMILES: C[Si](C)(C)c1ccccc1OC(=O)c1nnon1

35
C13H19O2P
H -3.20 -0.23 2.95
C 0.38 1.20 -0.54
C -0.14 1.35 -4.30
C -3.14 -1.28 2.65
C 0.09 0.82 -2.92
H -4.13 -1.63 2.39
H -0.38 -0.96 2.90
H 0.22 -1.23 -3.53
C 2.98 -0.32 1.48
C 0.54 -0.17 -0.33
H -3.77 -0.65 -0.18
H 3.67 0.66 3.25
C 0.49 -1.03 -1.41
H 4.95 0.14 2.12
H -2.84 0.69 0.53
H 0.79 1.71 -4.74
C -2.77 -0.30 0.08
H -0.54 0.58 -4.96
H -2.19 -0.22 -0.84
C 3.96 0.56 2.21
C 0.15 1.68 -1.82
H 0.64 -2.10 -1.26
P -2.01 -1.52 1.22
C 0.69 -0.71 1.07
H 3.94 1.55 1.76
H -2.79 -1.87 3.50
C 0.26 -0.54 -2.69
H -0.84 0.49 2.00
H 0.02 2.75 -1.98
H -0.85 2.19 -4.29
C -0.58 -0.56 1.90
H 0.99 -1.76 1.02
O 1.71 0.02 1.79
O 3.28 -1.20 0.72
H 0.42 1.88 0.29
SMILES: CC(=O)O[C@@H](CP(C)C)c1ccc(C)cc1

25
C11H9N3O2
O 3.30 0.62 4.19
C -1.07 -0.99 -2.87
H 0.87 0.12 -1.41
C 2.40 0.49 0.70
C 1.04 0.17 0.75
H 2.77 0.48 4.98
C 2.53 0.47 3.09
C 1.18 0.15 3.16
N -0.97 -0.18 -0.51
H -0.61 -0.25 2.05
C 0.29 0.03 -0.49
H -2.91 0.57 -0.08
C -3.01 -0.68 -3.98
C -1.60 -0.37 -1.75
H 4.20 0.89 1.82
C 3.15 0.64 1.85
N -1.77 -1.14 -4.01
C 0.44 0.00 2.00
H 0.71 0.01 4.13
H 2.87 0.62 -0.27
H -0.07 -1.40 -2.85
H -3.58 -0.78 -4.89
O -3.55 0.60 -0.80
N -3.65 -0.10 -2.96
C -2.95 0.04 -1.85
SMILES: Oc1ccc(/C=N/c2cncnc2O)cc1